**Effects of one substituent, calculated (gas phase, 298.15 K, ±0.02 eV)**

Bond dissociation enthalpy:

substituent,molecule,product,bond dissociation enthalpy (eV)
cyclopropyl,C#CCC(O)CC1CC1,C#C[CH]C(O)CC1CC1 + [H],3.939
trifluoromethyl,C#CCC(O)CC(F)(F)F,C#C[CH]C(O)CC(F)(F)F + [H],3.938
formyl,C#CCC(O)CC=O,C#C[CH]C(O)CC=O + [H],3.931
aminomethyl,C#CCC(O)CCN,C#C[CH]C(O)CCN + [H],3.879
carbamoyl,C#CCC(O)CC(N)=O,C#C[CH]C(O)CC(N)=O + [H],3.932
ethynyl,C#CCC(O)CC#C,C#C[CH]C(O)CC#C + [H],3.949
methyl,C#CCC(O)CC,C#C[CH]C(O)CC + [H],3.941
hydroxymethyl,C#CCC(O)CCO,C#C[CH]C(O)CCO + [H],3.948

Hydrogenation of the C=C bond with [H][H]:

substituent,molecule,product,reaction enthalpy (eV)
fluoro,C=CC(F)OC(=O)CF,CCC(F)OC(=O)CF,-1.427
difluoromethyl,C=CC(F)OC(=O)CC(F)F,CCC(F)OC(=O)CC(F)F,-1.444
4-pyridyl,C=CC(F)OC(=O)Cc1ccncc1,CCC(F)OC(=O)Cc1ccncc1,-1.439
H,C=CC(F)OC(C)=O,CCC(F)OC(C)=O,-1.437
propynyl,C=CC(F)OC(=O)CC#CC,CC#CCC(=O)OC(F)CC,-1.441
aminomethyl,C=CC(F)OC(=O)CCN,CCC(F)OC(=O)CCN,-1.440

Proton affinity:

substituent,molecule,product,proton affinity (eV)
H,COC(=O)C(O)OC(C)=O,COC(=[OH+])C(O)OC(C)=O,8.754
acetoxy,CC(=O)OCOC(=O)C(O)OC(C)=O,CC(=O)OCOC(=[OH+])C(O)OC(C)=O,8.810
cyclopropyl,CC(=O)OC(O)C(=O)OCC1CC1,CC(=O)OC(O)C(=[OH+])OCC1CC1,8.828
methoxycarbonyl,COC(=O)COC(=O)C(O)OC(C)=O,COC(=O)COC(=[OH+])C(O)OC(C)=O,8.860
fluoro,CC(=O)OC(O)C(=O)OCF,CC(=O)OC(O)C(=[OH+])OCF,8.526
methylsulfonyl,CC(=O)OC(O)C(=O)OCS(C)(=O)=O,CC(=O)OC(O)C(=[OH+])OCS(C)(=O)=O,8.561
amino,CC(=O)OC(O)C(=O)OCN,CC(=O)OC(O)C(=[OH+])OCN,8.811
hydroxymethyl,CC(=O)OC(O)C(=O)OCCO,CC(=O)OC(O)C(=[OH+])OCCO,8.908